Conformers (calculated, isolated molecules, atoms numbered as in the SMILES, hydrogens last, ±0.1 kcal/mol)

NC[C@@H]1NC(=O)[C@@H]1C(F)F

conformer: shape | relative energy (kcal/mol)
1: H11-N1-C2-C3 166°; N1-C2-C3-N4 -67°; C5-C7-C8-F9 -49° | 0.00
2: H11-N1-C2-C3 174°; N1-C2-C3-N4 49°; C5-C7-C8-F9 81° | 0.34
3: H11-N1-C2-C3 165°; N1-C2-C3-N4 -179°; C5-C7-C8-F9 -170° | 0.54
4: H11-N1-C2-C3 168°; N1-C2-C3-N4 -63°; C5-C7-C8-F9 -164° | 0.79
5: H11-N1-C2-C3 -55°; N1-C2-C3-N4 -67°; C5-C7-C8-F9 -167° | 1.48

18
NC[C@@H]1NC(=O)[C@@H]1C(F)F conformer 1, 0.00 kcal/mol
N -1.174 0.380 2.263
C -1.049 0.418 0.805
C -0.018 -0.617 0.412
N 1.340 -0.307 0.862
C 1.905 -0.269 -0.376
O 3.008 -0.030 -0.786
C 0.561 -0.663 -1.031
C 0.061 0.273 -2.091
F 0.081 1.564 -1.667
F -1.233 -0.020 -2.401
H -1.677 1.190 2.596
H -1.704 -0.430 2.553
H -1.982 0.222 0.269
H -0.699 1.406 0.520
H -0.347 -1.602 0.751
H 1.688 -0.064 1.775
H 0.587 -1.668 -1.449
H 0.651 0.216 -3.003

18
NC[C@@H]1NC(=O)[C@@H]1C(F)F conformer 2, 0.34 kcal/mol
N 0.061 -1.413 -1.236
C 1.219 -0.651 -0.787
C 0.909 0.107 0.488
N 0.278 -0.707 1.536
C -0.849 0.069 1.655
O -1.811 0.003 2.367
C -0.344 1.029 0.560
C -1.210 1.239 -0.651
F -2.179 2.138 -0.343
F -0.454 1.796 -1.644
H 0.244 -1.835 -2.135
H -0.139 -2.162 -0.587
H 2.107 -1.268 -0.602
H 1.481 0.073 -1.559
H 1.807 0.621 0.832
H 0.658 -1.387 2.174
H -0.110 2.008 0.977
H -1.669 0.340 -1.044

18
NC[C@@H]1NC(=O)[C@@H]1C(F)F conformer 3, 0.54 kcal/mol
N 2.208 0.322 0.754
C 1.466 -0.268 -0.354
C 0.183 -0.883 0.168
N -0.650 -1.536 -0.852
C -1.799 -0.862 -0.558
O -2.928 -0.929 -0.962
C -1.068 -0.011 0.502
C -1.099 1.464 0.227
F -0.259 2.129 1.074
F -0.684 1.746 -1.035
H 3.161 0.510 0.478
H 1.797 1.206 1.021
H 1.245 0.417 -1.175
H 2.065 -1.084 -0.763
H 0.428 -1.539 1.003
H -0.514 -2.381 -1.383
H -1.456 -0.181 1.504
H -2.097 1.880 0.351

18
NC[C@@H]1NC(=O)[C@@H]1C(F)F conformer 4, 0.79 kcal/mol
N -0.050 -2.363 -0.976
C -0.623 -1.094 -0.529
C 0.457 -0.038 -0.623
N 1.594 -0.287 0.261
C 1.425 0.830 1.029
O 1.963 1.242 2.019
C 0.264 1.311 0.124
C -1.041 1.557 0.822
F -2.049 1.621 -0.097
F -0.999 2.753 1.452
H -0.665 -3.131 -0.747
H 0.053 -2.366 -1.983
H -1.502 -0.772 -1.095
H -0.921 -1.216 0.513
H 0.758 0.093 -1.665
H 2.131 -1.126 0.404
H 0.515 2.189 -0.467
H -1.311 0.800 1.558

NC[C@@H]1NC(=O)[C@H]1C(F)F

1: H11-N1-C2-C3 174°; N1-C2-C3-N4 54°; C5-C7-C8-F9 53° | 0.00
2: H11-N1-C2-C3 168°; N1-C2-C3-N4 -65°; C5-C7-C8-F9 55° | 0.12
3: H11-N1-C2-C3 -55°; N1-C2-C3-N4 174°; C5-C7-C8-F9 56° | 0.93
4: H11-N1-C2-C3 62°; N1-C2-C3-N4 -66°; C5-C7-C8-F9 54° | 1.09
5: H11-N1-C2-C3 167°; N1-C2-C3-N4 -64°; C5-C7-C8-F9 -77° | 1.22

18
NC[C@@H]1NC(=O)[C@H]1C(F)F conformer 1, 0.00 kcal/mol
N -0.318 -0.260 2.233
C -0.419 0.937 1.410
C -0.409 0.578 -0.061
N -1.434 -0.405 -0.460
C -0.545 -1.298 -1.001
O -0.677 -2.316 -1.622
C 0.650 -0.449 -0.529
C 1.569 -0.015 -1.629
F 0.869 0.614 -2.613
F 2.468 0.889 -1.151
H -0.222 -0.015 3.207
H -1.156 -0.818 2.145
H 0.449 1.567 1.605
H -1.311 1.542 1.612
H -0.425 1.477 -0.677
H -2.411 -0.285 -0.672
H 1.207 -0.905 0.286
H 2.115 -0.839 -2.082

18
NC[C@@H]1NC(=O)[C@H]1C(F)F conformer 2, 0.12 kcal/mol
N -2.454 -0.887 0.658
C -1.249 -1.021 -0.156
C -0.212 -0.045 0.345
N -0.586 1.361 0.182
C 0.430 1.683 -0.665
O 0.759 2.688 -1.236
C 0.981 0.239 -0.597
C 2.358 0.108 -0.020
F 2.415 0.684 1.208
F 2.662 -1.209 0.148
H -3.229 -1.378 0.234
H -2.311 -1.303 1.570
H -0.816 -2.028 -0.158
H -1.503 -0.763 -1.184
H 0.088 -0.280 1.368
H -1.394 1.870 0.497
H 0.934 -0.280 -1.553
H 3.128 0.561 -0.641

18
NC[C@@H]1NC(=O)[C@H]1C(F)F conformer 3, 0.93 kcal/mol
N 1.612 -1.798 -0.663
C 0.383 -1.735 0.111
C 0.033 -0.345 0.607
N -1.273 -0.224 1.274
C -1.776 0.715 0.421
O -2.793 1.352 0.390
C -0.510 0.640 -0.459
C 0.208 1.943 -0.635
F 0.526 2.476 0.573
F 1.382 1.738 -1.297
H 1.578 -1.154 -1.443
H 2.404 -1.523 -0.098
H 0.476 -2.412 0.961
H -0.442 -2.108 -0.500
H 0.849 0.080 1.193
H -1.592 -0.513 2.184
H -0.695 0.188 -1.433
H -0.371 2.681 -1.187

18
NC[C@@H]1NC(=O)[C@H]1C(F)F conformer 4, 1.09 kcal/mol
N 0.034 -2.424 1.429
C 0.562 -1.545 0.399
C -0.027 -0.149 0.380
N -1.457 -0.093 0.030
C -1.295 0.726 -1.052
O -2.059 1.270 -1.802
C 0.238 0.694 -0.891
C 0.862 2.044 -0.694
F 0.267 2.691 0.343
F 2.176 1.901 -0.368
H -0.958 -2.571 1.301
H 0.170 -2.032 2.351
H 0.385 -2.014 -0.571
H 1.642 -1.464 0.528
H 0.199 0.389 1.302
H -2.284 -0.267 0.578
H 0.754 0.163 -1.689
H 0.792 2.681 -1.573